Electron affinities of radicals (calculated, gas phase, 298.15 K, machine-learned potential, ±0.02 eV)

{"radical": "C=CC1CCC(C[O])CC1", "anion": "C=CC1CCC(C[O-])CC1", "electron_affinity_ev": 1.949}
{"radical": "C=CC1CCC([N]C(C)=O)CC1", "anion": "C=CC1CCC([N-]C(C)=O)CC1", "electron_affinity_ev": 2.764}
{"radical": "[CH2]C(=O)NC1CCC(C=C)CC1", "anion": "C=CC1CCC(NC([CH2-])=O)CC1", "electron_affinity_ev": 1.616}
{"radical": "C=CCC1CCC([S])CC1", "anion": "C=CCC1CCC([S-])CC1", "electron_affinity_ev": 2.145}
{"radical": "CC#CC1CCC(CC[O])CC1", "anion": "CC#CC1CCC(CC[O-])CC1", "electron_affinity_ev": 1.964}